Distorted molecules: computed positions (Å) and forces (eV/Å, ±0.009); atoms in the order of the SMILES, hydrogens last

# C/C(=C\[N+](=O)[O-])Cc1ccccc1

Energy above the relaxed shape: 0.539 eV

{"atoms": ["C", "C", "C", "N", "O", "O", "C", "C", "C", "C", "C", "C", "C", "H", "H", "H", "H", "H", "H", "H", "H", "H", "H", "H"],
 "positions": [[1.857, 1.059, 0.377], [0.465, 1.532, 0.087], [0.112, 2.471, -0.796], [1.038, 3.196, -1.64], [2.237, 3.162, -1.393], [0.536, 3.82, -2.569], [-0.641, 0.869, 0.868], [-0.745, -0.604, 0.55], [-1.093, -1.019, -0.736], [-1.182, -2.37, -1.043], [-0.922, -3.327, -0.066], [-0.573, -2.924, 1.217], [-0.485, -1.568, 1.52], [2.389, 1.803, 0.969], [2.548, 0.881, -0.714], [1.817, 0.125, 0.934], [-0.906, 2.762, -0.997], [-1.591, 1.365, 0.664], [-0.428, 0.99, 1.932], [-1.288, -0.278, -1.501], [-1.453, -2.678, -2.043], [-0.991, -4.379, -0.304], [-0.37, -3.66, 1.981], [-0.215, -1.257, 2.522]],
 "forces": [[1.77, -0.486, -2.921], [0.153, -0.072, -0.133], [-0.018, 0.086, -0.031], [-0.002, -0.019, 0.026], [-0.005, 0.04, -0.006], [-0.021, 0.005, -0.032], [0.028, -0.018, 0.011], [-0.013, -0.018, -0.041], [0.016, 0.0, 0.017], [-0.012, 0.017, -0.009], [0.003, -0.034, 0.005], [-0.01, 0.031, -0.03], [0.009, -0.026, 0.049], [0.126, -0.009, -0.186], [-2.125, 0.525, 3.405], [0.075, -0.033, -0.145], [0.015, -0.006, 0.012], [0.016, 0.004, -0.002], [-0.008, 0.0, 0.008], [-0.001, 0.0, -0.001], [0.003, 0.001, 0.01], [0.002, 0.021, 0.003], [0.003, -0.007, 0.01], [-0.007, -0.002, -0.018]]}

# CSc1cccc(/C=C\C(F)(F)F)c1

Energy above the relaxed shape: 9.122 eV

{"atoms": ["C", "S", "C", "C", "C", "C", "C", "C", "C", "C", "F", "F", "F", "C", "H", "H", "H", "H", "H", "H", "H", "H", "H"],
 "positions": [[-1.317, 0.244, -2.86], [0.138, -0.813, -2.924], [0.788, -0.906, -1.38], [1.917, -1.679, -1.339], [2.494, -1.72, 0.13], [2.151, -0.853, 1.041], [1.142, 0.065, 0.996], [0.576, 0.85, 1.778], [-0.67, 1.358, 2.226], [-1.952, 0.992, 1.581], [-2.987, 1.361, 2.405], [-2.295, -0.111, 1.209], [-2.341, 1.872, 0.594], [0.31, 0.109, -0.489], [-2.052, 0.018, -1.948], [-1.938, 0.094, -3.796], [-1.212, 1.204, -2.789], [2.152, -2.255, -1.937], [3.158, -2.24, 0.157], [2.608, -0.905, 1.924], [1.295, 1.224, 2.638], [-0.769, 1.99, 3.057], [-0.572, 0.59, -0.573]],
 "forces": [[-3.655, -5.66, 0.727], [-1.652, -0.212, -3.242], [-1.121, 3.418, 0.19], [-3.054, 9.384, 16.632], [-12.82, 8.303, -8.822], [-1.537, 1.875, 0.722], [-1.545, -5.251, -13.28], [-3.531, 8.625, 12.272], [2.04, -2.928, -3.283], [-2.868, 7.145, 1.85], [0.13, -0.186, 2.579], [0.365, -6.408, -2.148], [1.855, 0.226, -1.888], [6.633, -4.823, 4.486], [1.528, -0.105, -1.883], [0.941, -0.288, 1.023], [1.593, 5.614, 0.369], [4.191, -9.698, -10.334], [13.477, -10.689, 1.506], [2.044, -0.253, 3.589], [-0.825, -0.542, -1.375], [0.127, 0.668, 0.71], [-2.319, 1.784, -0.402]]}

# COC(=O)C=C=CB(O)O

Energy above the relaxed shape: 0.831 eV

{"atoms": ["C", "O", "C", "O", "C", "C", "C", "B", "O", "O", "H", "H", "H", "H", "H", "H", "H"],
 "positions": [[2.57, 0.756, -1.572], [1.572, 0.266, -0.558], [1.788, 0.406, 0.593], [2.772, 0.945, 1.033], [0.715, -0.147, 1.447], [-0.326, -0.79, 0.97], [-1.399, -1.36, 0.493], [-2.672, -0.516, 0.155], [-2.727, 0.837, 0.292], [-3.767, -1.183, -0.292], [2.7, 1.823, -1.414], [2.229, 0.555, -2.581], [3.511, 0.249, -1.376], [0.855, -0.018, 2.511], [-1.395, -2.432, 0.333], [-1.902, 1.217, 0.602], [-4.497, -0.587, -0.477]],
 "forces": [[-0.151, -0.05, 1.417], [-1.594, -1.153, -11.96], [1.563, 1.019, 8.164], [1.074, 0.602, 1.214], [-0.251, -0.115, 0.657], [0.123, 0.066, 0.102], [-0.084, 0.011, -0.044], [0.032, -0.072, 0.023], [0.008, 0.043, -0.012], [-0.003, 0.002, -0.016], [-0.023, -0.071, 0.03], [-0.529, -0.264, 0.349], [-0.091, 0.032, 0.03], [-0.05, -0.027, 0.031], [-0.004, -0.017, 0.0], [-0.005, -0.013, 0.013], [-0.015, 0.008, 0.001]]}

# CO[C@](O)(Cc1ccc(Cl)cc1)C(N)=O

Energy above the relaxed shape: 0.154 eV

{"atoms": ["C", "O", "C", "O", "C", "C", "C", "C", "C", "Cl", "C", "C", "C", "N", "O", "H", "H", "H", "H", "H", "H", "H", "H", "H", "H", "H", "H"],
 "positions": [[1.874, -2.51, 0.532], [0.684, -1.732, 0.507], [0.694, -0.648, 1.396], [0.993, -1.052, 2.692], [-0.721, -0.057, 1.386], [-1.225, 0.442, 0.061], [-1.321, 1.811, -0.188], [-1.759, 2.294, -1.415], [-2.108, 1.391, -2.408], [-2.651, 1.977, -3.945], [-2.034, 0.022, -2.187], [-1.597, -0.444, -0.953], [1.766, 0.387, 0.979], [1.84, 0.655, -0.334], [2.486, 0.892, 1.827], [1.751, -3.274, -0.229], [2.011, -2.973, 1.506], [2.75, -1.901, 0.293], [1.724, -0.483, 2.98], [-1.358, -0.856, 1.768], [-0.729, 0.751, 2.118], [-1.043, 2.513, 0.587], [-1.83, 3.356, -1.602], [-2.318, -0.665, -2.97], [-1.536, -1.423, -0.79], [2.47, 1.371, -0.647], [1.188, 0.239, -0.975]],
 "forces": [[0.027, 0.0, -0.007], [-0.012, 0.02, 0.008], [-0.013, 0.004, -0.018], [0.021, -0.011, 0.023], [0.002, 0.004, 0.01], [-0.03, 0.076, -0.054], [0.025, 0.002, 0.061], [-0.008, 0.025, -0.023], [-0.006, -0.026, -0.027], [0.001, 0.006, 0.008], [-0.001, 0.064, -0.009], [-0.198, 3.687, -0.595], [-0.004, 0.002, 0.017], [0.009, -0.001, 0.002], [-0.005, -0.002, -0.01], [0.0, 0.003, -0.001], [-0.003, 0.004, -0.008], [-0.018, -0.017, 0.005], [-0.015, -0.004, -0.008], [0.008, 0.011, 0.0], [-0.005, -0.01, -0.006], [-0.002, -0.002, -0.01], [-0.001, -0.011, 0.005], [0.0, 0.006, 0.014], [0.23, -3.834, 0.628], [0.001, 0.003, -0.006], [-0.003, 0.0, 0.001]]}

# CC(=O)Nc1ccnc(Cl)n1

Energy above the relaxed shape: 1.990 eV

{"atoms": ["C", "C", "O", "N", "C", "C", "C", "N", "C", "Cl", "N", "H", "H", "H", "H", "H", "H"],
 "positions": [[-0.866, -2.68, 1.462], [-0.423, -1.405, 1.117], [0.171, -0.662, 2.216], [-0.394, -0.799, 0.011], [0.061, 0.418, -0.471], [0.716, 1.384, 0.292], [1.091, 2.526, -0.391], [0.856, 2.727, -1.694], [0.228, 1.732, -2.293], [-0.099, 1.94, -3.974], [-0.187, 0.588, -1.772], [-0.041, -3.386, 1.38], [-1.613, -2.93, 0.713], [-1.293, -2.768, 2.455], [-0.831, -1.368, -0.695], [0.912, 1.24, 1.339], [1.605, 3.326, 0.124]],
 "forces": [[-1.53, -2.922, -0.939], [5.757, 6.916, 11.065], [-2.817, -3.534, -4.933], [-1.382, -0.603, -4.61], [0.381, 0.711, 0.212], [-0.049, -0.165, 0.101], [-0.01, 0.081, -0.158], [0.022, -0.021, 0.12], [-0.041, -0.048, -0.088], [0.004, -0.007, 0.034], [-0.043, -0.18, 0.15], [-0.008, -0.07, -0.041], [-0.321, -0.805, 0.038], [0.14, 0.423, -0.067], [-0.037, 0.37, -0.93], [-0.064, -0.142, 0.041], [0.0, -0.004, 0.002]]}

# CC(C)[C@H](O)Cc1ccco1

Energy above the relaxed shape: 1.972 eV

{"atoms": ["C", "C", "C", "C", "O", "C", "C", "C", "C", "C", "O", "H", "H", "H", "H", "H", "H", "H", "H", "H", "H", "H", "H", "H", "H"],
 "positions": [[-1.483, -2.111, 1.825], [-0.448, -1.79, 0.773], [0.926, -2.226, 1.363], [-0.424, -0.389, 0.374], [-1.746, -0.085, -0.218], [0.695, -0.075, -0.729], [0.659, 1.406, -1.183], [0.089, 1.956, -2.205], [0.281, 3.468, -2.025], [0.924, 3.513, -0.781], [1.159, 2.328, -0.232], [-1.294, -1.434, 2.697], [-1.527, -3.159, 2.08], [-2.535, -1.719, 1.376], [-0.661, -2.434, -0.146], [0.911, -3.272, 1.764], [1.77, -2.268, 0.602], [1.284, -1.581, 2.188], [-0.141, 0.205, 1.228], [-1.646, 0.842, -0.496], [0.492, -0.726, -1.56], [1.641, -0.304, -0.301], [-0.367, 1.485, -3.036], [-0.008, 4.146, -2.599], [1.22, 4.228, -0.218]],
 "forces": [[-2.782, 2.716, -0.874], [1.15, -3.234, -0.243], [1.311, -0.802, -0.696], [-0.018, 1.376, -2.586], [1.719, 0.712, 0.879], [-1.627, 1.443, 0.682], [1.223, -3.575, 4.077], [-0.299, 4.528, -1.642], [3.052, -8.339, 6.805], [-2.8, -2.698, -5.337], [-0.668, -1.968, -1.602], [-0.168, -0.897, -0.346], [-0.009, -0.071, 0.157], [2.195, -1.24, 1.233], [0.302, 0.788, 1.019], [-0.358, 0.868, -0.256], [-1.076, 0.263, 0.747], [-0.401, -0.131, -0.384], [-0.552, 0.666, 0.487], [-0.348, -0.472, -0.006], [0.029, -0.156, -0.503], [0.861, -0.121, 0.216], [-0.264, -0.395, -0.445], [-2.291, 5.79, -4.63], [1.815, 4.952, 3.25]]}